# Enthalpies of isomers (calculated, isolated molecules, 298.15 K)

## C8H10F3NO3 (±0.2 kcal/mol)

isomer                             enthalpy above the lowest of these (kcal/mol)
C=CO[C@@H](/C=C/OC(F)(F)F)NC(C)=O  0.0
C=CO[C@@H](/C=C\OC(F)(F)F)NC(C)=O  1.3

## C6H8ClNS (±0.4 kcal/mol)

isomer                     enthalpy above the lowest of these (kcal/mol)
CC(C)c1nc(Cl)cs1           0.0
CC(C)c1csc(Cl)n1           1.6
N#C[C@@H]1CCC[C@@H](Cl)S1  4.8
NCc1ccc(CCl)s1             8.0
CN(C)c1cscc1Cl             18.9
CN(C)c1ccc(Cl)s1           21.1

## C10H12ClN3O2 (±0.7 kcal/mol)

isomer                                enthalpy above the lowest of these (kcal/mol)
O=C(Oc1cnccn1)[C@@H]1CC[C@@H](Cl)NC1  0.0
COCC(=O)[C@@H]1Cc2cnnnc2C[C@@H]1Cl    48.7

## C12H23FN2O3Si (±0.3 kcal/mol)

isomer                                   enthalpy above the lowest of these (kcal/mol)
CCOc1oc(CN)cc1O[C@@H](C)[Si@@](C)(CN)CF  0.0
CCOc1oc(CN)cc1O[C@@H](C)[Si@](C)(CN)CF   0.5